## Heats of reaction, calculated (gas phase, 298.15 K, ±2 to 4 kJ/mol)

reaction: type | ΔH (kJ/mol) | Gibbs energy of reaction (kJ/mol)
C#Cc1cncc(C(=O)CCl)c1 + hydrogen chloride, Cl ⇌ C#Cc1cncc(C(C)=O)c1 + chlorine, ClCl: reverse of the chlorination of a saturated carbon | 99 | 95
C#Cc1cncc(C(C)=O)c1[N+](=O)[O-] + water, O ⇌ C#Cc1cncc(C(C)=O)c1 + nitric acid, O[N+](=O)[O-]: reverse of the nitration of the aromatic ring with nitric acid | 82 | 76
O=C1CCCN1c1ccccc1Cl + hydrogen chloride, Cl ⇌ O=C1CCCN1c1ccccc1 + chlorine, ClCl: reverse of the chlorination of the aromatic ring | 113 | 111
O=C1CCCN1c1ccc([N+](=O)[O-])cc1 + water, O ⇌ O=C1CCCN1c1ccccc1 + nitric acid, O[N+](=O)[O-]: reverse of the nitration of the aromatic ring with nitric acid | 131 | 125
CC(O)CCN=C=S ⇌ C=CCCN=C=S + water, O: reverse of the addition of water to the C=C bond | 56 | 9
CCCCN=C=S ⇌ C=CCCN=C=S + hydrogen, [H][H]: reverse of the hydrogenation of the C=C bond | 125 | 90
CC(C)c1cccc(S(=O)(=O)NCN(C)C)c1[N+](=O)[O-] + water, O ⇌ CC(C)c1cccc(S(=O)(=O)NCN(C)C)c1 + nitric acid, O[N+](=O)[O-]: reverse of the nitration of the aromatic ring with nitric acid | 106 | 96
CC(CCl)c1cccc(S(=O)(=O)NCN(C)C)c1 + hydrogen chloride, Cl ⇌ CC(C)c1cccc(S(=O)(=O)NCN(C)C)c1 + chlorine, ClCl: reverse of the chlorination of a saturated carbon | 119 | 115
C[Si](C)(C)N1CCCC1C(Cl)c1nc(Cl)c(S)o1 + hydrogen chloride, Cl ⇌ C[Si](C)(C)N1CCCC1C(Cl)c1ncc(S)o1 + chlorine, ClCl: reverse of the chlorination of the aromatic ring | 112 | 110
C[Si](C)(C)N1CCCC1=Cc1ncc(S)o1 + hydrogen chloride, Cl ⇌ C[Si](C)(C)N1CCCC1C(Cl)c1ncc(S)o1: reverse of the loss of hydrogen chloride | 3 | 52
NC(=O)C1NCC(Cl)S1 + hydrogen chloride, Cl ⇌ NC(=O)C1NCCS1 + chlorine, ClCl: reverse of the chlorination of a saturated carbon | 126 | 123
CC1NCCS1 + formamide, NC=O ⇌ NC(=O)C1NCCS1 + methane, C: reverse of the exchange of groups with methane | -31 | -21
C[Si](C)(C)COC(=S)C(N)Cl + hydrogen chloride, Cl ⇌ C[Si](C)(C)COC(=S)CN + chlorine, ClCl: reverse of the chlorination of a saturated carbon | 136 | 132
ethylamine, CCN + C[Si](C)(C)COC=S ⇌ C[Si](C)(C)COC(=S)CN + methane, C: reverse of the exchange of groups with methane | -34 | -25
acetylene, C#C + Cc1ccc(O)o1 ⇌ C#Cc1ccc(O)o1 + methane, C: reverse of the exchange of groups with methane | -26 | -24
C#Cc1cc(Cl)c(O)o1 + hydrogen chloride, Cl ⇌ C#Cc1ccc(O)o1 + chlorine, ClCl: reverse of the chlorination of the aromatic ring | 106 | 103
O=C1OCC(Cl)C1c1ccccc1 + hydrogen chloride, Cl ⇌ O=C1OCCC1c1ccccc1 + chlorine, ClCl: reverse of the chlorination of a saturated carbon | 121 | 118
O=C1OCCC1c1ccc([N+](=O)[O-])cc1 + water, O ⇌ O=C1OCCC1c1ccccc1 + nitric acid, O[N+](=O)[O-]: reverse of the nitration of the aromatic ring with nitric acid | 127 | 121
C#Cc1c(SC)ccc([N+](=O)[O-])c1N(C)C + water, O ⇌ C#Cc1c(SC)cccc1N(C)C + nitric acid, O[N+](=O)[O-]: reverse of the nitration of the aromatic ring with nitric acid | 97 | 94
C=Cc1c(SC)cccc1N(C)C ⇌ C#Cc1c(SC)cccc1N(C)C + hydrogen, [H][H]: reverse of the hydrogenation of the C#C bond to C=C | 155 | 119